**Computed bond dissociation enthalpies (gas phase, 298.15 K, some bonds left out, machine-learned potential, ±0.02 eV)**

**O=C(O)COC(=O)CC(F)(F)F**

bond: radicals formed; bond dissociation enthalpy (eV)
- C-O: O=[C]COC(=O)CC(F)(F)F + hydroxyl radical, [OH]; 4.757
- C-C: O=[C]O + [CH2]OC(=O)CC(F)(F)F; 3.911
- C-O: [CH2]C(=O)O + [O]C(=O)CC(F)(F)F; 3.676
- C-O: [O]CC(=O)O + O=[C]CC(F)(F)F; 4.382
- C-C: O=[C]OCC(=O)O + [CH2]C(F)(F)F; 4.083
- C-C: [CH2]C(=O)OCC(=O)O + F[C](F)F; 4.049
- C-F: O=C(O)COC(=O)C[C](F)F + fluorine atom, [F]; 5.490
- O-H: [O]C(=O)COC(=O)CC(F)(F)F + hydrogen atom, [H]; 4.865
- C-H: O=C(O)[CH]OC(=O)CC(F)(F)F + hydrogen atom, [H]; 4.102
- C-H: O=C(O)COC(=O)[CH]C(F)(F)F + hydrogen atom, [H]; 4.359

**COc1cccc(Cc2ccccc2)c1**

- C-O: methyl radical, [CH3] + [O]c1cccc(Cc2ccccc2)c1; 2.810
- C-O: methoxy radical, C[O] + [c]1cccc(Cc2ccccc2)c1; 4.423
- C-C: COc1c[c]ccc1 + benzyl radical, [CH2]c1ccccc1; 3.935
- C-C: [CH2]c1cccc(OC)c1 + phenyl radical, [c]1ccccc1; 3.933
- C-H: [CH2]Oc1cccc(Cc2ccccc2)c1 + hydrogen atom, [H]; 4.234
- C-H: COc1[c]ccc(Cc2ccccc2)c1 + hydrogen atom, [H]; 4.909
- C-H: COc1c[c]cc(Cc2ccccc2)c1 + hydrogen atom, [H]; 4.878
- C-H: COc1cc[c]c(Cc2ccccc2)c1 + hydrogen atom, [H]; 4.928
- C-H: COc1cccc([CH]c2ccccc2)c1 + hydrogen atom, [H]; 3.616
- C-H: COc1cccc(Cc2[c]cccc2)c1 + hydrogen atom, [H]; 4.882
- C-H: COc1cccc(Cc2c[c]ccc2)c1 + hydrogen atom, [H]; 4.877
- C-H: COc1cccc(Cc2cc[c]cc2)c1 + hydrogen atom, [H]; 4.894
- C-H: COc1[c]c(Cc2ccccc2)ccc1 + hydrogen atom, [H]; 4.897

**O=CCCP(=O)(O)O**

- C-C: formyl radical, [CH]=O + [CH2]CP(=O)(O)O; 3.727
- C-C: [CH2]C=O + [CH2]P(=O)(O)O; 3.729
- C-P: [CH2]CC=O + O=[P](O)O; 4.107
- O-P: O=CCC[P](=O)O + hydroxyl radical, [OH]; 5.322
- C-H: O=[C]CCP(=O)(O)O + hydrogen atom, [H]; 3.988
- C-H: O=C[CH]CP(=O)(O)O + hydrogen atom, [H]; 3.935
- C-H: O=CC[CH]P(=O)(O)O + hydrogen atom, [H]; 4.326
- O-H: [O]P(=O)(O)CCC=O + hydrogen atom, [H]; 5.024

**Sc1ccc(Br)cn1**

- C-S: sulfanyl radical, [SH] + Brc1cc[c]nc1; 3.701
- C-Br: Sc1cc[c]cn1 + bromine atom, [Br]; 3.567
- S-H: [S]c1ccc(Br)cn1 + hydrogen atom, [H]; 3.724
- C-H: Sc1[c]cc(Br)cn1 + hydrogen atom, [H]; 4.921
- C-H: Sc1c[c]c(Br)cn1 + hydrogen atom, [H]; 4.928
- C-H: Sc1ccc(Br)[c]n1 + hydrogen atom, [H]; 4.731

**BrN1CCC(C2CC2)C1**

- Br-N: bromine atom, [Br] + C1CC(C2CC2)C[N]1; 1.968
- C-C: BrN1C[CH]CC1 + [CH]1CC1; 4.196
- C-H: BrN1C[CH]C(C2CC2)C1 + hydrogen atom, [H]; 4.251
- C-H: BrN1CC[C](C2CC2)C1 + hydrogen atom, [H]; 4.097
- C-H: BrN1CCC([C]2CC2)C1 + hydrogen atom, [H]; 4.615
- C-H: BrN1CCC(C2[CH]C2)C1 + hydrogen atom, [H]; 4.721

**CC(=O)Oc1cccc(CCBr)c1**

- C-C: methyl radical, [CH3] + O=[C]Oc1cccc(CCBr)c1; 4.091
- C-O: acetyl radical, C[C]=O + [O]c1cccc(CCBr)c1; 3.327
- C-O: CC([O])=O + BrCCc1c[c]ccc1; 4.344
- C-C: CC(=O)Oc1c[c]ccc1 + [CH2]CBr; 4.395
- C-C: [CH2]c1cccc(OC(C)=O)c1 + [CH2]Br; 3.393
- C-Br: [CH2]Cc1cccc(OC(C)=O)c1 + bromine atom, [Br]; 3.113
- C-H: [CH2]C(=O)Oc1cccc(CCBr)c1 + hydrogen atom, [H]; 4.271
- C-H: CC(=O)Oc1[c]ccc(CCBr)c1 + hydrogen atom, [H]; 4.956
- C-H: CC(=O)Oc1c[c]cc(CCBr)c1 + hydrogen atom, [H]; 4.901
- C-H: CC(=O)Oc1cc[c]c(CCBr)c1 + hydrogen atom, [H]; 4.920
- C-H: CC(=O)Oc1cccc([CH]CBr)c1 + hydrogen atom, [H]; 3.784
- C-H: CC(=O)Oc1cccc(C[CH]Br)c1 + hydrogen atom, [H]; 4.308
- C-H: CC(=O)Oc1[c]c(CCBr)ccc1 + hydrogen atom, [H]; 4.920

**NS(=O)(=O)C1CCCCCC1NC(=O)c1ccc2cn[nH]c2c1**

- N-S: amino radical, [NH2] + O=C(NC1CCCCCC1[S](=O)=O)c1ccc2cn[nH]c2c1; 3.355
- C-S: N[S](=O)=O + O=C(NC1[CH]CCCCC1)c1ccc2cn[nH]c2c1; 3.223
- C-N: NS(=O)(=O)C1[CH]CCCCC1 + [NH]C(=O)c1ccc2cn[nH]c2c1; 3.995
- C-N: [NH]C1CCCCCC1S(N)(=O)=O + O=[C]c1ccc2cn[nH]c2c1; 4.271
- C-C: NS(=O)(=O)C1CCCCCC1N[C]=O + [c]1ccc2cn[nH]c2c1; 4.485
- N-H: [NH]S(=O)(=O)C1CCCCCC1NC(=O)c1ccc2cn[nH]c2c1 + hydrogen atom, [H]; 4.652
- C-H: NS(=O)(=O)[C]1CCCCCC1NC(=O)c1ccc2cn[nH]c2c1 + hydrogen atom, [H]; 4.096
- C-H: NS(=O)(=O)C1[CH]CCCCC1NC(=O)c1ccc2cn[nH]c2c1 + hydrogen atom, [H]; 4.194
- C-H: NS(=O)(=O)C1C[CH]CCCC1NC(=O)c1ccc2cn[nH]c2c1 + hydrogen atom, [H]; 4.133
- C-H: NS(=O)(=O)C1CC[CH]CCC1NC(=O)c1ccc2cn[nH]c2c1 + hydrogen atom, [H]; 4.242
- C-H: NS(=O)(=O)C1CCC[CH]CC1NC(=O)c1ccc2cn[nH]c2c1 + hydrogen atom, [H]; 4.223
- C-H: NS(=O)(=O)C1CCCC[CH]C1NC(=O)c1ccc2cn[nH]c2c1 + hydrogen atom, [H]; 4.225
- C-H: NS(=O)(=O)C1CCCCC[C]1NC(=O)c1ccc2cn[nH]c2c1 + hydrogen atom, [H]; 3.846
- N-H: NS(=O)(=O)C1CCCCCC1[N]C(=O)c1ccc2cn[nH]c2c1 + hydrogen atom, [H]; 4.589
- C-H: NS(=O)(=O)C1CCCCCC1NC(=O)c1[c]cc2cn[nH]c2c1 + hydrogen atom, [H]; 4.819
- C-H: NS(=O)(=O)C1CCCCCC1NC(=O)c1c[c]c2cn[nH]c2c1 + hydrogen atom, [H]; 4.918
- C-H: NS(=O)(=O)C1CCCCCC1NC(=O)c1ccc2[c]n[nH]c2c1 + hydrogen atom, [H]; 5.091
- N-H: NS(=O)(=O)C1CCCCCC1NC(=O)c1ccc2c(c1)[N]N=C2 + hydrogen atom, [H]; 4.359
- C-H: NS(=O)(=O)C1CCCCCC1NC(=O)c1[c]c2[nH]ncc2cc1 + hydrogen atom, [H]; 4.921

**Fc1ccccc1F**

- C-F: fluorine atom, [F] + Fc1[c]cccc1; 5.406
- C-H: Fc1[c]cccc1F + hydrogen atom, [H]; 4.999
- C-H: Fc1c[c]ccc1F + hydrogen atom, [H]; 4.936